# Conformers (computed, gas phase, atoms numbered as in the SMILES, hydrogens last, ±0.4 kJ/mol)

## O=C(/C=C/Oc1ccccc1)OCO

conformer: shape | relative energy (kJ/mol)
1: O1-C2-C3-C4 0°; C3-C4-O5-C6 166°; C4-O5-C6-C7 146°; O1-C2-O12-C13 -1°; C2-O12-C13-O14 67°; hydrogen bond O14-H···O1 2.18 Å | 0.0
2: O1-C2-C3-C4 -179°; C3-C4-O5-C6 -163°; C4-O5-C6-C7 35°; O1-C2-O12-C13 -2°; C2-O12-C13-O14 68°; hydrogen bond O14-H···O1 2.19 Å | 1.7
3: O1-C2-C3-C4 -178°; C3-C4-O5-C6 0°; C4-O5-C6-C7 -86°; O1-C2-O12-C13 -1°; C2-O12-C13-O14 68°; hydrogen bond O14-H···O1 2.19 Å | 1.8
4: O1-C2-C3-C4 0°; C3-C4-O5-C6 -165°; C4-O5-C6-C7 36°; O1-C2-O12-C13 0°; C2-O12-C13-O14 -176° | 16.0
5: O1-C2-C3-C4 -178°; C3-C4-O5-C6 -163°; C4-O5-C6-C7 35°; O1-C2-O12-C13 0°; C2-O12-C13-O14 -179° | 18.0

## O=C(/C=C\Oc1ccccc1)OCO

1: O1-C2-C3-C4 0°; C3-C4-O5-C6 -167°; C4-O5-C6-C7 38°; O1-C2-O12-C13 -2°; C2-O12-C13-O14 68°; hydrogen bond O14-H···O1 2.19 Å | 0.0
2: O1-C2-C3-C4 179°; C3-C4-O5-C6 -166°; C4-O5-C6-C7 -146°; O1-C2-O12-C13 -2°; C2-O12-C13-O14 68°; hydrogen bond O14-H···O1 2.18 Å | 1.4
3: O1-C2-C3-C4 -177°; C3-C4-O5-C6 -165°; C4-O5-C6-C7 38°; O1-C2-O12-C13 3°; C2-O12-C13-O14 -68°; hydrogen bond O14-H···O1 2.17 Å | 1.5

## Sc1nc2ccc(Cl)cc2[nH]1

1: H12-S1-C2-N3 -2° | 0.0
2: H12-S1-C2-N3 179° | 6.3

## CCOC(=O)NCC=O

1: C1-C2-O3-C4 83°; C2-O3-C4-O5 3°; O3-C4-N6-C7 -178°; C4-N6-C7-C8 179°; N6-C7-C8-O9 0° | 0.0
2: C1-C2-O3-C4 180°; C2-O3-C4-O5 0°; O3-C4-N6-C7 179°; C4-N6-C7-C8 -178°; N6-C7-C8-O9 0° | 0.2
3: C1-C2-O3-C4 -82°; C2-O3-C4-O5 -3°; O3-C4-N6-C7 -166°; C4-N6-C7-C8 93°; N6-C7-C8-O9 3° | 3.6
4: C1-C2-O3-C4 -180°; C2-O3-C4-O5 -1°; O3-C4-N6-C7 -165°; C4-N6-C7-C8 94°; N6-C7-C8-O9 4° | 3.9
5: C1-C2-O3-C4 84°; C2-O3-C4-O5 2°; O3-C4-N6-C7 2°; C4-N6-C7-C8 179°; N6-C7-C8-O9 0° | 6.5

## CC(=O)NC/C=C/CC#N

1: C1-C2-N4-C5 -173°; C2-N4-C5-C6 79°; N4-C5-C6-C7 -105°; C6-C7-C8-C9 1° | 0.0
2: C1-C2-N4-C5 180°; C2-N4-C5-C6 133°; N4-C5-C6-C7 121°; C6-C7-C8-C9 3° | 2.3
3: C1-C2-N4-C5 -174°; C2-N4-C5-C6 81°; N4-C5-C6-C7 121°; C6-C7-C8-C9 122° | 2.3
4: C1-C2-N4-C5 177°; C2-N4-C5-C6 -80°; N4-C5-C6-C7 110°; C6-C7-C8-C9 -121° | 5.5

## CC(=O)NC/C=C\CC#N

1: C1-C2-N4-C5 177°; C2-N4-C5-C6 -113°; N4-C5-C6-C7 63°; C6-C7-C8-C9 -97° | 0.0
2: C1-C2-N4-C5 179°; C2-N4-C5-C6 115°; N4-C5-C6-C7 -58°; C6-C7-C8-C9 95° | 1.0
3: C1-C2-N4-C5 175°; C2-N4-C5-C6 -79°; N4-C5-C6-C7 -101°; C6-C7-C8-C9 53° | 2.4
4: C1-C2-N4-C5 178°; C2-N4-C5-C6 -83°; N4-C5-C6-C7 110°; C6-C7-C8-C9 88° | 2.4
5: C1-C2-N4-C5 177°; C2-N4-C5-C6 -93°; N4-C5-C6-C7 -122°; C6-C7-C8-C9 101° | 10.2